Bond strengths of O=C(O)C(Br)C(=O)O, computed (gas phase, 298.15 K, ±1.9 kJ/mol)

bond: radicals formed | bond dissociation enthalpy (kJ/mol)
O-H: [O]C(=O)C(Br)C(=O)O + [H] | 463.6
C-O: O=[C]C(Br)C(=O)O + [OH] | 451.0
C-H: O=C(O)[C](Br)C(=O)O + [H] | 372.2
C-C: O=[C]O + O=C(O)[CH]Br | 330.1
C-Br: O=C(O)[CH]C(=O)O + [Br] | 232.6